Proton affinities of CC(=O)OC(C[N+](=O)[O-])S(C)(=O)=O, calculated (isolated molecules, 298.15 K, ±2 kJ/mol)

ion formed,atom,proton affinity (kJ/mol)
CC(=O)OC(C[N+](=O)[O-])S(C)(=O)=[OH+],O,803
CC(=[OH+])OC(C[N+](=O)[O-])S(C)(=O)=O,O,797